Computed geometry and vibrations (gas phase, Å, at the energy minimum):

O[C@H](/C=C/C(F)F)C(F)F, C5H6F4O

16
C5H6F4O
O 1.363 -1.029 -0.951
C 0.019 -1.120 -0.548
C -0.475 0.227 -0.133
C 0.274 1.325 -0.143
C -0.283 2.636 0.278
F 0.420 3.130 1.333
F -0.157 3.543 -0.728
C -0.093 -2.104 0.603
F 0.340 -3.322 0.177
F -1.390 -2.242 0.968
H 1.639 -1.894 -1.263
H -0.618 -1.506 -1.352
H -1.508 0.269 0.192
H 1.305 1.311 -0.466
H -1.334 2.590 0.563
H 0.498 -1.815 1.471

Harmonic vibrations (cm^-1): 36, 74, 83, 112, 159, 223, 285, 337, 359, 393, 457, 482, 517, 571, 615, 703, 846, 978, 1002, 1089, 1092, 1096, 1126, 1153, 1168, 1187, 1228, 1288, 1310, 1329, 1376, 1382, 1421, 1427, 1449, 1741, 3012, 3100, 3116, 3174, 3210, 3840
Zero-point energy: 70.8 kcal/mol
Entropy at 298.15 K (vibrations below 60 cm^-1 counted as 60): 421.8 J/(mol K)
Rotational constants (GHz): 2.872, 0.511, 0.476

O[C@H](/C=C\C(F)F)C(F)F, C5H6F4O

16
C5H6F4O
O 0.826 -1.275 -0.308
C -0.227 -0.895 0.544
C -0.824 0.453 0.258
C -0.649 1.201 -0.831
C 0.178 0.854 -2.029
F -0.182 1.665 -3.056
F 1.503 1.106 -1.780
C 0.252 -0.976 1.985
F 1.202 -0.030 2.201
F -0.774 -0.727 2.836
H 1.509 -0.598 -0.264
H -0.999 -1.660 0.434
H -1.461 0.841 1.043
H -1.135 2.165 -0.895
H 0.099 -0.176 -2.359
H 0.680 -1.948 2.219

Harmonic vibrations (cm^-1): 19, 72, 111, 141, 180, 211, 269, 363, 406, 443, 469, 503, 551, 594, 721, 751, 777, 865, 998, 1038, 1041, 1089, 1124, 1141, 1152, 1183, 1244, 1300, 1334, 1369, 1386, 1391, 1413, 1441, 1457, 1722, 3060, 3120, 3152, 3178, 3198, 3792
Zero-point energy: 71.2 kcal/mol
Entropy at 298.15 K (vibrations below 60 cm^-1 counted as 60): 412.5 J/(mol K)
Rotational constants (GHz): 2.855, 0.654, 0.614

O[C@H](/C=C\C(F)F)c1ccc(Cl)cc1, C10H9ClF2O

23
C10H9ClF2O
O 1.066 0.957 -1.510
C 0.107 -0.072 -1.315
C -1.274 0.508 -1.320
C -1.662 1.781 -1.240
C -0.798 2.996 -1.136
F -1.522 4.074 -1.549
F -0.480 3.227 0.176
C 0.353 -0.821 -0.023
C 0.611 -2.187 -0.029
C 0.853 -2.872 1.159
C 0.839 -2.168 2.353
Cl 1.141 -3.005 3.837
C 0.586 -0.800 2.381
C 0.340 -0.132 1.191
H 1.928 0.599 -1.287
H 0.168 -0.792 -2.140
H -2.051 -0.248 -1.351
H -2.722 2.001 -1.214
H 0.123 2.961 -1.701
H 0.626 -2.728 -0.967
H 1.053 -3.933 1.160
H 0.578 -0.275 3.325
H 0.135 0.931 1.200

Harmonic vibrations (cm^-1): 29, 33, 43, 72, 134, 177, 182, 241, 273, 287, 324, 346, 390, 416, 433, 485, 515, 555, 602, 639, 699, 737, 761, 764, 842, 852, 860, 939, 968, 994, 1005, 1034, 1037, 1074, 1118, 1121, 1128, 1149, 1198, 1222, 1239, 1272, 1301, 1324, 1360, 1366, 1390, 1415, 1441, 1464, 1530, 1623, 1645, 1726, 3000, 3160, 3177, 3184, 3190, 3195, 3214, 3214, 3836
Zero-point energy: 107.1 kcal/mol
Entropy at 298.15 K (vibrations below 60 cm^-1 counted as 60): 482.1 J/(mol K)
Rotational constants (GHz): 1.492, 0.249, 0.228

O[C@H](/C=C/C(F)F)c1cccs1, C8H8F2OS

20
C8H8F2OS
O -1.304 -1.404 -0.899
C -0.905 -0.078 -0.601
C 0.440 0.160 -1.219
C 1.131 -0.756 -1.891
C 2.464 -0.443 -2.462
F 2.454 -0.621 -3.813
F 3.402 -1.298 -1.971
C -0.885 0.194 0.876
C -1.626 1.120 1.558
C -1.362 1.117 2.956
C -0.426 0.184 3.299
S 0.143 -0.686 1.939
H -2.082 -1.601 -0.373
H -1.610 0.639 -1.039
H 0.843 1.156 -1.076
H 0.750 -1.756 -2.046
H 2.795 0.575 -2.259
H -2.332 1.777 1.073
H -1.845 1.767 3.668
H -0.046 -0.044 4.280

Harmonic vibrations (cm^-1): 24, 30, 59, 107, 140, 165, 216, 270, 294, 339, 369, 438, 474, 543, 594, 627, 632, 685, 705, 719, 767, 848, 857, 880, 918, 970, 998, 1061, 1080, 1085, 1100, 1144, 1174, 1193, 1225, 1245, 1292, 1321, 1335, 1374, 1396, 1410, 1433, 1478, 1576, 1738, 2991, 3098, 3160, 3206, 3211, 3227, 3254, 3839
Zero-point energy: 91.9 kcal/mol
Entropy at 298.15 K (vibrations below 60 cm^-1 counted as 60): 454.6 J/(mol K)
Rotational constants (GHz): 1.780, 0.368, 0.338

O[C@H](/C=C\C(F)F)c1cccs1, C8H8F2OS

20
C8H8F2OS
O 1.453 -1.192 -0.530
C 0.037 -1.095 -0.567
C -0.477 -0.066 -1.535
C 0.207 0.887 -2.168
C 1.673 1.157 -2.050
F 2.000 2.172 -2.892
F 1.986 1.590 -0.784
C -0.543 -0.848 0.798
C -0.834 0.357 1.382
C -1.295 0.221 2.719
C -1.344 -1.083 3.122
S -0.830 -2.146 1.886
H 1.775 -0.508 0.064
H -0.301 -2.071 -0.921
H -1.545 -0.120 -1.711
H -0.315 1.561 -2.834
H 2.313 0.309 -2.270
H -0.721 1.299 0.868
H -1.579 1.050 3.349
H -1.660 -1.473 4.075

Harmonic vibrations (cm^-1): 24, 31, 82, 123, 157, 182, 238, 266, 354, 370, 402, 462, 497, 536, 568, 616, 631, 715, 718, 761, 779, 830, 861, 870, 917, 924, 1002, 1018, 1060, 1073, 1097, 1122, 1140, 1152, 1238, 1263, 1299, 1345, 1362, 1395, 1399, 1427, 1448, 1472, 1571, 1718, 3048, 3150, 3161, 3194, 3212, 3227, 3254, 3809
Zero-point energy: 92.3 kcal/mol
Entropy at 298.15 K (vibrations below 60 cm^-1 counted as 60): 444.4 J/(mol K)
Rotational constants (GHz): 1.991, 0.410, 0.386

O[C@H](/C=C/C1CC1)CCl, C7H11ClO

20
C7H11ClO
O 1.678 -0.497 -1.864
C 0.903 0.639 -1.557
C 0.086 0.378 -0.329
C 0.034 -0.795 0.301
C -0.750 -1.068 1.527
C -0.110 -0.859 2.877
C -1.231 0.035 2.422
C -0.033 0.985 -2.704
Cl 0.909 1.404 -4.168
H 2.129 -0.317 -2.694
H 1.553 1.505 -1.378
H -0.493 1.221 0.031
H 0.620 -1.616 -0.093
H -1.392 -1.938 1.463
H -0.312 -1.580 3.654
H 0.885 -0.439 2.882
H -2.195 -0.084 2.891
H -0.978 1.050 2.160
H -0.652 1.846 -2.467
H -0.652 0.129 -2.955

Harmonic vibrations (cm^-1): 41, 73, 92, 115, 177, 234, 251, 317, 383, 431, 475, 514, 651, 756, 783, 818, 833, 856, 872, 921, 983, 998, 1028, 1050, 1058, 1081, 1121, 1136, 1163, 1204, 1212, 1230, 1242, 1274, 1318, 1337, 1381, 1414, 1431, 1472, 1474, 1516, 1725, 2993, 3093, 3146, 3152, 3155, 3160, 3165, 3176, 3234, 3247, 3809
Zero-point energy: 105.5 kcal/mol
Entropy at 298.15 K (vibrations below 60 cm^-1 counted as 60): 416.2 J/(mol K)
Rotational constants (GHz): 4.768, 0.474, 0.449